A relaxed molecule, calculated positions (Å). Atoms in the order of the SMILES, hydrogens last

C1: at (2.318, 0.479, -2.451)
C2: at (1.454, -0.222, -1.989)
C3: at (0.402, -1.058, -1.403)
N4: at (-0.606, -0.278, -0.689)
C5: at (-0.294, 0.169, 0.455)
C6: at (0.997, 0.023, 1.206)
S7: at (1.016, -1.504, 2.194)
O8: at (-1.180, 0.864, 1.191)
C9: at (-2.474, 1.022, 0.606)
H10: at (3.073, 1.096, -2.872)
H11: at (0.858, -1.811, -0.754)
H12: at (-0.104, -1.593, -2.204)
H13: at (1.837, -0.055, 0.522)
H14: at (1.147, 0.883, 1.851)
H15: at (-0.070, -1.211, 2.918)
H16: at (-3.059, 1.562, 1.343)
H17: at (-2.914, 0.051, 0.396)
H18: at (-2.402, 1.582, -0.321)

Bonds of each atom but hydrogen, with their lengths:
C1: C2 1.205, H10 1.062
C2: C1 1.205, C3 1.466
C3: C2 1.466, N4 1.461, H11 1.094, H12 1.088
N4: C3 1.461, C5 1.267
C5: N4 1.267, C6 1.501, O8 1.345
C6: C5 1.501, S7 1.819, H13 1.086, H14 1.085
S7: C6 1.819, H15 1.338
O8: C5 1.345, C9 1.429
C9: O8 1.429, H16 1.085, H17 1.087, H18 1.085

Double bond: N4=C5
Triple bond: C1#C2

SMILES: C#CC/N=C(\CS)OC